Heats of reaction, computed (gas phase, 298.15 K, from a machine-learned potential, ±2 kJ/mol)

| reaction | type | heat of reaction (kJ/mol) | Gibbs energy of reaction (kJ/mol) | log10 K |
| --- | --- | --- | --- | --- |
| O=[N+]([O-])CC=CS + bromine (BrBr) -> O=[N+]([O-])CC(Br)C(S)Br | addition of bromine to the C=C bond | -98.7 | -52.0 | 9.1 |
| O=C(CC1CC1)NCO -> O=CNC(=O)CC1CC1 + hydrogen ([H][H]) | loss of hydrogen from the alcohol | 43.4 | 6.2 | -1.1 |
| C#CC1CN(N)CCO1 + methane (C) -> acetylene (C#C) + CC1CN(N)CCO1 | exchange of groups with methane | 9.4 | 9.8 | -1.7 |
| CSCC=NCBr + methane (C) -> CC=NCBr + dimethyl sulfide (CSC) | exchange of groups with methane | 17.1 | 8.4 | -1.5 |
| CC(C)CC(O)=CCl + water (O) -> CC(C)CC(O)(O)CCl | addition of water to the C=C bond | -49.5 | -0.2 | 0.0 |
| NCc1ccns1 + nitric acid (O[N+](=O)[O-]) -> NCc1sncc1[N+](=O)[O-] + water (O) | nitration of the aromatic ring with nitric acid | -114.9 | -107.4 | 18.8 |
| CSCN=CCC=O + hydrogen ([H][H]) -> CSCNCCC=O | hydrogenation of the C=N bond | -92.7 | -55.0 | 9.6 |
| C=C(CO)C1CC1 + hydrogen bromide (Br) -> OCC(CBr)C1CC1 | addition of hydrogen bromide to the C=C bond | -70.8 | -25.2 | 4.4 |
| CCC(N)CSC + methane (C) -> CCCN + CCSC | exchange of groups with methane | 30.0 | 19.0 | -3.3 |
| CC(=C=O)C(C)(C)C + chlorine (ClCl) -> CC(C)(C)C(=C=O)CCl + hydrogen chloride (Cl) | chlorination of a saturated carbon | -116.0 | -112.5 | 19.7 |
| CCCc1nnns1 + methane (C) -> ethane (CC) + CCc1nnns1 | exchange of groups with methane | 13.1 | 8.8 | -1.5 |